Electron affinities of radicals, computed (isolated molecules, 298.15 K, from a machine-learned potential, ±0.03 eV)

radical	anion	electron affinity (eV)
[CH2]S(=O)C=CCOC(C=C)c1ccc(OC)cc1	C=CC(OCC=CS([CH2-])=O)c1ccc(OC)cc1	2.032
[CH2]S(=O)(=O)C=CCOC(C=C)C1CC1	C=CC(OCC=CS([CH2-])(=O)=O)C1CC1	2.244
C=CC(OCC=C[S])P(C)C	C=CC(OCC=C[S-])P(C)C	2.446